Distorted molecules, computed positions (Å), relaxed positions (Å), forces (kcal/mol/Å, ±0.2) and work on the way back, half of force times distance (kcal/mol). Atoms in the order of the SMILES, hydrogens last

**C=C/C=C(/NC(C)=O)C(=O)F**

| atom | x (Å) | y (Å) | z (Å) | x0 (Å) | y0 (Å) | z0 (Å) | Fx (kcal/mol/Å) | Fy (kcal/mol/Å) | Fz (kcal/mol/Å) | work (kcal/mol) |
| --- | --- | --- | --- | --- | --- | --- | --- | --- | --- | --- |
| C1 | -2.691 | -1.854 | -1.524 | -2.719 | -1.798 | -1.502 | -26.8 | 85.6 | -41.7 | 2.3 |
| C2 | -1.915 | -1.639 | -0.449 | -1.836 | -1.784 | -0.491 | 17.5 | -102.0 | 19.2 | 7.7 |
| C3 | -0.917 | -0.654 | -0.444 | -0.872 | -0.709 | -0.388 | 45.8 | -38.3 | 127.8 | 5.7 |
| C4 | 0.055 | -0.486 | 0.573 | 0.089 | -0.509 | 0.546 | -51.9 | 3.2 | -64.1 | -0.1 |
| N5 | 1.017 | 0.520 | 0.480 | 0.975 | 0.578 | 0.548 | 61.4 | 12.6 | 105.1 | 2.6 |
| C6 | 1.059 | 1.614 | -0.305 | 1.041 | 1.626 | -0.333 | -64.7 | 46.2 | -98.6 | 2.2 |
| C7 | 2.100 | 2.728 | -0.013 | 2.087 | 2.654 | 0.023 | 19.2 | -80.2 | 28.5 | 3.4 |
| O8 | 0.268 | 1.762 | -1.346 | 0.315 | 1.743 | -1.300 | 66.9 | -16.5 | 91.0 | 3.8 |
| C9 | 0.370 | -1.308 | 1.733 | 0.388 | -1.372 | 1.705 | -141.9 | -80.9 | -129.5 | 3.1 |
| O10 | 1.257 | -1.155 | 2.375 | 1.249 | -1.172 | 2.504 | 178.6 | 50.6 | 150.8 | 8.6 |
| F11 | -0.239 | -2.533 | 1.855 | -0.395 | -2.448 | 1.820 | -21.0 | 16.2 | -10.3 | 2.5 |
| H12 | -2.775 | -0.927 | -2.295 | -2.724 | -1.017 | -2.249 | 6.6 | -55.3 | 37.2 | 3.5 |
| H13 | -3.489 | -2.570 | -1.616 | -3.448 | -2.590 | -1.595 | 6.7 | -10.3 | 2.2 | 0.3 |
| H14 | -1.726 | -2.572 | 0.244 | -1.852 | -2.575 | 0.241 | -20.0 | 50.7 | -22.7 | 1.2 |
| H15 | -0.909 | 0.066 | -1.116 | -0.920 | 0.041 | -1.163 | 0.7 | 70.4 | -76.0 | 0.9 |
| H16 | 1.651 | 0.525 | 1.496 | 1.629 | 0.569 | 1.313 | -50.3 | 2.5 | -93.7 | 9.2 |
| H17 | 2.935 | 2.148 | 0.555 | 2.949 | 2.217 | 0.522 | -18.1 | 30.2 | -30.6 | 1.4 |
| H18 | 1.766 | 3.441 | 0.707 | 1.642 | 3.394 | 0.686 | -14.4 | 13.1 | 4.0 | 0.5 |
| H19 | 2.386 | 3.160 | -0.959 | 2.403 | 3.153 | -0.888 | 5.7 | 2.0 | 1.3 | 0.1 |

Sum of the work: 59.0 kcal/mol. Energy above the relaxed shape: 61.8 kcal/mol

**CCN(C)/C=C/c1ccc(N)cc1**

| atom | x (Å) | y (Å) | z (Å) | x0 (Å) | y0 (Å) | z0 (Å) | Fx (kcal/mol/Å) | Fy (kcal/mol/Å) | Fz (kcal/mol/Å) | work (kcal/mol) |
| --- | --- | --- | --- | --- | --- | --- | --- | --- | --- | --- |
| C1 | -2.167 | 0.710 | 3.234 | -2.213 | 0.682 | 3.246 | 41.8 | -87.9 | -6.3 | 0.2 |
| C2 | -0.912 | 1.547 | 2.969 | -0.985 | 1.565 | 3.064 | -34.4 | 6.3 | 85.1 | 5.4 |
| N3 | -0.721 | 1.883 | 1.623 | -0.677 | 1.882 | 1.679 | 47.1 | -27.7 | -13.7 | 0.7 |
| C4 | -1.673 | 2.674 | 0.983 | -1.632 | 2.724 | 1.000 | 154.6 | 180.2 | 45.1 | 8.1 |
| C5 | -0.024 | 0.916 | 0.861 | -0.091 | 0.871 | 0.942 | 17.6 | 63.6 | 309.6 | 10.5 |
| C6 | -0.087 | 0.664 | -0.293 | -0.220 | 0.656 | -0.382 | -130.4 | -23.1 | -346.9 | 24.2 |
| C7 | 0.443 | -0.391 | -1.105 | 0.527 | -0.361 | -1.126 | 99.8 | -16.8 | 24.6 | 3.7 |
| C8 | 0.022 | -0.860 | -2.401 | 0.051 | -0.802 | -2.364 | -42.8 | 57.2 | 26.2 | 1.5 |
| C9 | 0.698 | -1.752 | -3.131 | 0.712 | -1.777 | -3.098 | 45.2 | 20.8 | 86.8 | 1.5 |
| C10 | 1.933 | -2.266 | -2.523 | 1.889 | -2.349 | -2.617 | -118.9 | -146.8 | -404.0 | 27.7 |
| N11 | 2.564 | -3.352 | -3.366 | 2.532 | -3.375 | -3.322 | -26.6 | 23.9 | 81.8 | 2.0 |
| C12 | 2.367 | -2.104 | -1.458 | 2.383 | -1.911 | -1.387 | 118.1 | 183.7 | 415.3 | 33.4 |
| C13 | 1.678 | -0.823 | -0.653 | 1.720 | -0.930 | -0.664 | 39.6 | -105.0 | -27.2 | 6.6 |
| H14 | -2.979 | 1.174 | 2.813 | -3.109 | 1.169 | 2.861 | -52.0 | 23.0 | -14.7 | 3.0 |
| H15 | -2.118 | -0.380 | 2.790 | -2.086 | -0.263 | 2.719 | 3.6 | 47.6 | 3.0 | 2.7 |
| H16 | -2.306 | 0.422 | 4.270 | -2.375 | 0.468 | 4.303 | -3.0 | 17.8 | 9.0 | 0.7 |
| H17 | -0.098 | 0.934 | 3.380 | -0.109 | 1.075 | 3.490 | 5.3 | 17.0 | -7.5 | 0.8 |
| H18 | -1.122 | 2.479 | 3.711 | -1.117 | 2.507 | 3.598 | 24.8 | -35.4 | -45.6 | 2.1 |
| H19 | -1.037 | 3.283 | 0.141 | -1.154 | 3.199 | 0.144 | -46.8 | -33.4 | 34.6 | 4.2 |
| H20 | -1.950 | 3.524 | 1.761 | -1.967 | 3.499 | 1.685 | 4.7 | -38.0 | -36.8 | 1.8 |
| H21 | -2.452 | 2.245 | 0.661 | -2.507 | 2.172 | 0.637 | -137.0 | -75.0 | -63.5 | 7.3 |
| H22 | 0.633 | 0.350 | 1.507 | 0.554 | 0.230 | 1.533 | 4.9 | -2.4 | 3.9 | 0.0 |
| H23 | -0.956 | 1.135 | -0.940 | -0.920 | 1.249 | -0.957 | 35.0 | -4.2 | 33.1 | 0.1 |
| H24 | -0.871 | -0.299 | -2.768 | -0.864 | -0.377 | -2.758 | 12.8 | -21.8 | -0.7 | 0.9 |
| H25 | 0.267 | -2.008 | -4.004 | 0.312 | -2.100 | -4.051 | -12.9 | -29.1 | -68.6 | 2.7 |
| H26 | 2.315 | -3.260 | -4.280 | 2.371 | -3.342 | -4.316 | -6.9 | 4.9 | -66.9 | 0.8 |
| H27 | 3.534 | -3.485 | -3.186 | 3.518 | -3.441 | -3.127 | 10.2 | 2.9 | -3.4 | -0.1 |
| H28 | 3.327 | -2.381 | -0.951 | 3.302 | -2.331 | -1.001 | -26.8 | -6.8 | -23.6 | 0.8 |
| H29 | 2.245 | -0.596 | 0.299 | 2.153 | -0.588 | 0.266 | -26.6 | 4.8 | -28.7 | 1.7 |

Sum of the work: 154.8 kcal/mol. Energy above the relaxed shape: 148.5 kcal/mol